# Electron affinities of radicals (computed, isolated molecules, 298.15 K, from a machine-learned potential, ±0.5 kcal/mol)

radical	anion	electron affinity (kcal/mol)
Cc1ccc(C[CH]C#N)cc1	Cc1ccc(C[CH-]C#N)cc1	36.1